Bonds broken and formed, computed (isolated molecules, 298.15 K, bond dissociation enthalpies in kJ/mol, ±2 kJ/mol)

COc1cocc1OC + hydrogen chloride (Cl) → COc1cocc1OCCl + hydrogen ([H][H]); broken C-H in COc1cocc1OC 411, Cl-H in hydrogen chloride (Cl) 431; formed C-Cl in COc1cocc1OCCl 349, H-H in hydrogen ([H][H]) 435; ΔH 842 - 784 = 58 kJ/mol